Bond strengths (calculated, isolated molecules, 298.15 K, ±0.5 kcal/mol)

CN(CS)C(=O)CC(=O)O:

bond: radicals formed; bond dissociation enthalpy (kcal/mol)
C-N: [CH3] (methyl radical) + O=C(O)CC(=O)[N]CS; 91.3
C-N: C[N]C(=O)CC(=O)O + [CH2]S; 85.7
C-S: [CH2]N(C)C(=O)CC(=O)O + [SH] (sulfanyl radical); 68.1
C-N: C[N]CS + O=[C]CC(=O)O; 94.6
C-C: CN([C]=O)CS + [CH2]C(=O)O; 82.6
C-C: [CH2]C(=O)N(C)CS + O=[C]O; 89.2
C-O: CN(CS)C(=O)C[C]=O + [OH] (hydroxyl radical); 110.9
C-H: [CH2]N(CS)C(=O)CC(=O)O + [H] (hydrogen atom); 94.3
C-H: CN([CH]S)C(=O)CC(=O)O + [H] (hydrogen atom); 93.7
S-H: CN(C[S])C(=O)CC(=O)O + [H] (hydrogen atom); 88.5
C-H: CN(CS)C(=O)[CH]C(=O)O + [H] (hydrogen atom); 93.2
O-H: CN(CS)C(=O)CC([O])=O + [H] (hydrogen atom); 112.0

CC(=O)NC1CCCC1C(C)C:

C-C: [CH3] (methyl radical) + CC(C)C1CCCC1N[C]=O; 88.0
C-N: C[C]=O (acetyl radical) + CC(C)C1CCCC1[NH]; 96.0
C-N: CC([NH])=O + CC(C)C1[CH]CCC1; 93.9
C-C: CC(=O)NC1[CH]CCC1 + C[CH]C (isopropyl radical); 84.9
C-C: C[CH]C1CCCC1NC(C)=O + [CH3] (methyl radical); 87.9
C-H: [CH2]C(=O)NC1CCCC1C(C)C + [H] (hydrogen atom); 98.4
N-H: CC(=O)[N]C1CCCC1C(C)C + [H] (hydrogen atom); 105.8
C-H: CC(=O)N[C]1CCCC1C(C)C + [H] (hydrogen atom); 93.1
C-H: CC(=O)NC1[CH]CCC1C(C)C + [H] (hydrogen atom); 96.9
C-H: CC(=O)NC1C[CH]CC1C(C)C + [H] (hydrogen atom); 96.7
C-H: CC(=O)NC1CC[CH]C1C(C)C + [H] (hydrogen atom); 97.0
C-H: CC(=O)NC1CCC[C]1C(C)C + [H] (hydrogen atom); 95.7
C-H: C[C](C)C1CCCC1NC(C)=O + [H] (hydrogen atom); 96.7
C-H: [CH2]C(C)C1CCCC1NC(C)=O + [H] (hydrogen atom); 101.3

CC(C)C(Br)CO:

C-C: [CH3] (methyl radical) + C[CH]C(Br)CO; 84.5
C-C: C[CH]C (isopropyl radical) + OC[CH]Br; 88.9
C-Br: CC(C)[CH]CO + [Br] (bromine atom); 73.0
C-C: CC(C)[CH]Br + [CH2]O; 86.9
C-O: [CH2]C(Br)C(C)C + [OH] (hydroxyl radical); 93.3
C-H: [CH2]C(C)C(Br)CO + [H] (hydrogen atom); 101.8
C-H: C[C](C)C(Br)CO + [H] (hydrogen atom); 92.3
C-H: CC(C)[C](Br)CO + [H] (hydrogen atom); 98.6
C-H: CC(C)C(Br)[CH]O + [H] (hydrogen atom); 93.0
O-H: CC(C)C(Br)C[O] + [H] (hydrogen atom); 106.0

CC(=O)CC(=O)C(O)C=O:

C-C: [CH3] (methyl radical) + O=[C]CC(=O)C(O)C=O; 86.6
C-C: C[C]=O (acetyl radical) + [CH2]C(=O)C(O)C=O; 77.8
C-C: [CH2]C(C)=O + O=[C]C(O)C=O; 81.7
C-C: CC(=O)C[C]=O + O=C[CH]O; 65.9
C-O: CC(=O)CC(=O)[CH]C=O + [OH] (hydroxyl radical); 87.8
C-C: CC(=O)CC(=O)[CH]O + [CH]=O (formyl radical); 65.4
C-H: [CH2]C(=O)CC(=O)C(O)C=O + [H] (hydrogen atom); 98.2
C-H: CC(=O)[CH]C(=O)C(O)C=O + [H] (hydrogen atom); 93.8
C-H: CC(=O)CC(=O)[C](O)C=O + [H] (hydrogen atom); 76.0
O-H: CC(=O)CC(=O)C([O])C=O + [H] (hydrogen atom); 109.9
C-H: CC(=O)CC(=O)C(O)[C]=O + [H] (hydrogen atom); 92.5

CS(=O)(=O)c1cnc(C(N)=O)cn1:

C-S: [CH3] (methyl radical) + NC(=O)c1cnc([S](=O)=O)cn1; 73.6
C-S: C[S](=O)=O + NC(=O)c1cn[c]cn1; 74.7
C-C: CS(=O)(=O)c1cn[c]cn1 + N[C]=O; 99.0
C-N: CS(=O)(=O)c1cnc([C]=O)cn1 + [NH2] (amino radical); 106.0
C-H: [CH2]S(=O)(=O)c1cnc(C(N)=O)cn1 + [H] (hydrogen atom); 104.8
C-H: CS(=O)(=O)c1[c]nc(C(N)=O)cn1 + [H] (hydrogen atom); 110.8
N-H: CS(=O)(=O)c1cnc(C([NH])=O)cn1 + [H] (hydrogen atom); 117.6
C-H: CS(=O)(=O)c1cnc(C(N)=O)[c]n1 + [H] (hydrogen atom); 111.1

ClC1CC(c2ccccc2)CO1:

C-Cl: [Cl] (chlorine atom) + [CH]1CC(c2ccccc2)CO1; 83.8
C-C: ClC1C[CH]CO1 + [c]1ccccc1 (phenyl radical); 100.9
C-H: Cl[C]1CC(c2ccccc2)CO1 + [H] (hydrogen atom); 96.5
C-H: ClC1[CH]C(c2ccccc2)CO1 + [H] (hydrogen atom); 96.9
C-H: ClC1C[C](c2ccccc2)CO1 + [H] (hydrogen atom); 85.5
C-H: ClC1CC(c2[c]cccc2)CO1 + [H] (hydrogen atom); 112.1
C-H: ClC1CC(c2c[c]ccc2)CO1 + [H] (hydrogen atom); 112.7
C-H: ClC1CC(c2cc[c]cc2)CO1 + [H] (hydrogen atom); 113.1
C-H: ClC1CC(c2ccccc2)[CH]O1 + [H] (hydrogen atom); 95.4

Oc1cscc1S:

C-O: [OH] (hydroxyl radical) + Sc1[c]csc1; 114.6
C-S: Oc1[c]csc1 + [SH] (sulfanyl radical); 93.3
O-H: [O]c1cscc1S + [H] (hydrogen atom); 81.4
C-H: Oc1[c]scc1S + [H] (hydrogen atom); 119.5
C-H: Oc1cs[c]c1S + [H] (hydrogen atom); 118.5
S-H: Oc1cscc1[S] + [H] (hydrogen atom); 75.6